Deprotonation enthalpies, calculated (isolated molecules, 298.15 K, ±2 kJ/mol)

CN(C)CN(C)C(=O)C[N+](=O)[O-]

ion formed: atom | deprotonation enthalpy (kJ/mol)
CN(C)CN(C)C(=O)[CH-][N+](=O)[O-]: C | 1417.7

CN(C)CN(C)C(=O)Cc1ccccc1

CN(C)CN(C)C(=O)[CH-]c1ccccc1: C | 1490.5

CN(CBr)C(=O)CC#N

CN(CBr)C(=O)[CH-]C#N: C | 1399.1

CN(CBr)C(=O)CC(=O)O

CN(CBr)C(=O)[CH-]C(=O)O: C | 1375.5
CN(CBr)C(=O)CC(=O)[O-]: O | 1382.7

CN(CBr)C(=O)CC(F)(F)F

CN(CBr)C(=O)[CH-]C(F)(F)F: C | 1436.8

CN(CBr)C(=O)CC=O

CN(CBr)C(=O)[CH-]C=O: C | 1398.7

CN(CBr)C(=O)CCN

CN(CBr)C(=O)CC[NH-]: N | 1587.0

CN(CBr)C(=O)CCO

CN(CBr)C(=O)CC[O-]: O | 1501.4